Computed bonds broken and formed (gas phase, 298.15 K, bond dissociation enthalpies in kcal/mol, ±0.6 kcal/mol)

O=C(O)C1CC(Br)OC1=O + chlorine (ClCl) -> O=C1OC(Br)CC1Cl + O=C(O)Cl: ΔH -16.0 kcal/mol
  broken: C-C in O=C(O)C1CC(Br)OC1=O 85.2, Cl-Cl in chlorine (ClCl) 57.8
  formed: C-Cl in O=C1OC(Br)CC1Cl 74.9, C-Cl in O=C(O)Cl 84.1

O=C(O)C1CC(C(F)(F)F)OC1=O + hydrogen sulfide (S) -> O=C1OC(C(F)(F)F)CC1S + formic acid (O=CO): ΔH 9.9 kcal/mol
  broken: C-C in O=C(O)C1CC(C(F)(F)F)OC1=O 85.0, S-H in hydrogen sulfide (S) 90.9
  formed: C-S in O=C1OC(C(F)(F)F)CC1S 67.6, C-H in formic acid (O=CO) 98.4

O=C(O)C1CC(Cc2ccccc2)OC1=O + methane (C) -> CC(=O)C1CC(Cc2ccccc2)OC1=O + water (O): ΔH 8.1 kcal/mol
  broken: C-O in O=C(O)C1CC(Cc2ccccc2)OC1=O 110.4, C-H in methane (C) 104.7
  formed: C-C in CC(=O)C1CC(Cc2ccccc2)OC1=O 88.4, O-H in water (O) 118.6

O=C(O)C1CC([N+](=O)[O-])OC1=O + hydrogen fluoride (F) -> O=C(O)F + O=C1CCC([N+](=O)[O-])O1: ΔH 3.5 kcal/mol
  broken: C-C in O=C(O)C1CC([N+](=O)[O-])OC1=O 85.0, F-H in hydrogen fluoride (F) 136.3
  formed: C-F in O=C(O)F 121.6, C-H in O=C1CCC([N+](=O)[O-])O1 96.2